Bonds broken and formed (calculated, gas phase, 298.15 K, bond dissociation enthalpies in kJ/mol, ±2 kJ/mol):

COC(CC#N)=NCO + [H][H] -> O + CN=C(CC#N)OC; broken O-C in COC(CC#N)=NCO 361.5, H-H in [H][H] 435.4; formed O-H in O 496.4, C-H in CN=C(CC#N)OC 375.3; ΔH 796.9 - 871.7 = -74.8 kJ/mol